Isomers (calculated, isolated molecules, 298.15 K, ±0.009 eV)

C4H4BrF3O:

isomer: ΔH relative to the lowest isomer listed (eV)
FC(F)(F)OC/C=C\Br: 0.000
FC(F)(F)OC/C=C/Br: 0.009

C10H15N:

NC/C=C/C=C\C=C\C1CC1: 0.059
NC/C=C/C=C/C=C/C1CC1: 0.000
NC/C=C/C=C/C=C\C1CC1: 0.065
NC/C=C/C=C\C=C/C1CC1: 0.112